Bond strengths (calculated, gas phase, 298.15 K, machine-learned potential, ±0.02 eV)

**C=CC=CC(=O)C(N)=O**

bond: radicals formed, bond dissociation enthalpy (eV)
C-C: [CH]=C (vinyl radical) + [CH]=CC(=O)C(N)=O, 5.094
C-C: [CH]=CC=C + NC(=O)[C]=O, 4.472
C-C: C=CC=C[C]=O + N[C]=O, 3.460
C-N: C=CC=CC(=O)[C]=O + [NH2] (amino radical), 4.383
C-H: [CH]=CC=CC(=O)C(N)=O + [H] (hydrogen atom), 4.862
C-H: C=[C]C=CC(=O)C(N)=O + [H] (hydrogen atom), 4.175
C-H: C=C[C]=CC(=O)C(N)=O + [H] (hydrogen atom), 4.502
C-H: C=CC=[C]C(=O)C(N)=O + [H] (hydrogen atom), 4.889
N-H: C=CC=CC(=O)C([NH])=O + [H] (hydrogen atom), 5.078

**C=CC=CC(=O)C1CO1**

C-C: [CH]=C (vinyl radical) + [CH]=CC(=O)C1CO1, 5.126
C-C: [CH]=CC=C + O=[C]C1CO1, 4.328
C-C: C=CC=C[C]=O + [CH]1CO1, 3.842
C-H: [CH]=CC=CC(=O)C1CO1 + [H] (hydrogen atom), 4.863
C-H: C=[C]C=CC(=O)C1CO1 + [H] (hydrogen atom), 4.463
C-H: C=C[C]=CC(=O)C1CO1 + [H] (hydrogen atom), 4.499
C-H: C=CC=[C]C(=O)C1CO1 + [H] (hydrogen atom), 4.873
C-H: C=CC=CC(=O)[C]1CO1 + [H] (hydrogen atom), 4.227
C-H: C=CC=CC(=O)C1[CH]O1 + [H] (hydrogen atom), 4.507

**C=CC=CC(=O)C=C**

C-C: [CH]=C (vinyl radical) + [CH]=CC(=O)C=C, 5.038
C-C: [CH]=CC=C + C=C[C]=O, 4.204
C-C: C=CC=C[C]=O + [CH]=C (vinyl radical), 4.096
C-H: [CH]=CC=CC(=O)C=C + [H] (hydrogen atom), 4.862
C-H: C=[C]C=CC(=O)C=C + [H] (hydrogen atom), 4.192
C-H: C=C[C]=CC(=O)C=C + [H] (hydrogen atom), 4.387
C-H: C=CC=[C]C(=O)C=C + [H] (hydrogen atom), 4.786
C-H: C=[C]C(=O)C=CC=C + [H] (hydrogen atom), 4.658
C-H: [CH]=CC(=O)C=CC=C + [H] (hydrogen atom), 4.777

**C=CC=CC(=O)C=O**

C-C: [CH]=C (vinyl radical) + [CH]=CC(=O)C=O, 5.098
C-C: [CH]=CC=C + O=[C]C=O, 4.230
C-C: C=CC=C[C]=O + [CH]=O (formyl radical), 3.140
C-H: [CH]=CC=CC(=O)C=O + [H] (hydrogen atom), 4.864
C-H: C=[C]C=CC(=O)C=O + [H] (hydrogen atom), 4.176
C-H: C=C[C]=CC(=O)C=O + [H] (hydrogen atom), 4.489
C-H: C=CC=[C]C(=O)C=O + [H] (hydrogen atom), 4.880
C-H: C=CC=CC(=O)[C]=O + [H] (hydrogen atom), 3.820